## Reaction enthalpies from bond strengths (calculated, gas phase, 298.15 K, bond dissociation enthalpies in kcal/mol, ±0.5 kcal/mol)

OCCc1c[nH]cn1 + C → CO + CCc1c[nH]cn1
Broken: O-C in OCCc1c[nH]cn1 97.9, C-H in C 104.7
Formed: O-C in CO 91.8, C-H in CCc1c[nH]cn1 101.9
ΔH = 202.6 - 193.7 = 8.9 kcal/mol

C#CCOc1nncs1 + Br → C#CBr + COc1nncs1
Broken: C-C in C#CCOc1nncs1 121.6, Br-H in Br 87.2
Formed: C-Br in C#CBr 95.3, C-H in COc1nncs1 100.2
ΔH = 208.8 - 195.5 = 13.3 kcal/mol

O=COCCCC(=O)O + S → O=COS + CCCC(=O)O
Broken: O-C in O=COCCCC(=O)O 92.5, S-H in S 90.9
Formed: O-S in O=COS 63.6, C-H in CCCC(=O)O 101.6
ΔH = 183.4 - 165.2 = 18.2 kcal/mol

O=Cc1ccncc1S + C → Cc1ccncc1S + C=O
Broken: C-C in O=Cc1ccncc1S 97.7, C-H in C 104.7
Formed: C-C in Cc1ccncc1S 104.2, C-H in C=O 88.1
ΔH = 202.4 - 192.3 = 10.1 kcal/mol

OCC(Br)CO + ClCl → OCCl + OCC(Cl)Br
Broken: C-C in OCC(Br)CO 88.3, Cl-Cl in ClCl 57.8
Formed: C-Cl in OCCl 83.2, C-Cl in OCC(Cl)Br 81.6
ΔH = 146.1 - 164.8 = -18.7 kcal/mol